Bonds broken and formed, calculated (gas phase, 298.15 K, bond dissociation enthalpies in kJ/mol, ±2 kJ/mol)

C[Si](C)(C)OC=CC(F)F + [H][H] (hydrogen) -> F (hydrogen fluoride) + C[Si](C)(C)OC=CCF; broken F-C in C[Si](C)(C)OC=CC(F)F 443.7, H-H in [H][H] (hydrogen) 435.4; formed F-H in F (hydrogen fluoride) 570.3, C-H in C[Si](C)(C)OC=CCF 354.1; ΔH 879.1 - 924.4 = -45.3 kJ/mol

C[Si](C)(C)OC=CC1CCC1 + CCl (chloromethane) -> CC1CCC1 (methylcyclobutane) + C[Si](C)(C)OC=CCl; broken C-C in C[Si](C)(C)OC=CC1CCC1 431.1, C-Cl in CCl (chloromethane) 349.7; formed C-C in CC1CCC1 (methylcyclobutane) 378.5, C-Cl in C[Si](C)(C)OC=CCl 397.8; ΔH 780.8 - 776.3 = 4.5 kJ/mol